**Calculated isomers (isolated molecules, 298.15 K, ±0.3 kcal/mol)**

**C14H15NO**

isomer: relative enthalpy (kcal/mol)
COc1ccc([C@H]2CCC=C[C@@H]2C#N)cc1: 0.0
COc1ccc([C@H]2CCC=C[C@H]2C#N)cc1: 0.4

**C5H8ClNOS**

CS[C@H]1C(=O)N[C@@H]1CCl: 0.0
C[S@](=O)C[C@H](Cl)CC#N: 14.1

**C16H21ClN2O3**

CN(C(=O)N(C(=O)O)[C@]1(C)CCC[C@H](Cl)C1)c1ccccc1: 0.0
CN(C(=O)N(C(=O)O)[C@]1(C)CCC[C@@H](Cl)C1)c1ccccc1: 3.0